Relaxed molecules, calculated positions (Å). Atoms in the order of the SMILES, hydrogens last

30
C14H12N2O2
O -4.657 2.697 0.967
N -3.676 2.908 1.664
O -3.546 3.864 2.415
C -2.571 1.945 1.595
C -2.677 0.866 0.735
C -1.621 -0.037 0.667
C -0.481 0.137 1.449
C 0.703 -0.805 1.369
C 0.446 -2.091 0.644
C 0.824 -2.395 -0.605
C 1.527 -1.523 -1.557
C 1.283 -0.154 -1.675
C 1.992 0.585 -2.615
N 2.910 0.068 -3.433
C 3.130 -1.246 -3.330
C 2.472 -2.070 -2.429
C -0.414 1.235 2.310
C -1.452 2.149 2.388
H -3.565 0.744 0.136
H -1.686 -0.881 -0.005
H 1.015 -1.038 2.389
H 1.535 -0.275 0.903
H -0.074 -2.858 1.206
H 0.629 -3.401 -0.959
H 0.528 0.334 -1.075
H 1.807 1.647 -2.718
H 3.870 -1.658 -4.003
H 2.694 -3.128 -2.400
H 0.466 1.378 2.923
H -1.410 3.004 3.044

Bonds of each atom but hydrogen, with their lengths:
O1: N2 1.222
N2: O1 1.222, O3 1.223, C4 1.467
O3: N2 1.223
C4: N2 1.467, C5 1.384, C18 1.387
C5: C4 1.384, C6 1.391, H19 1.078
C6: C5 1.391, C7 1.393, H20 1.081
C7: C6 1.393, C8 1.515, C17 1.397
C8: C7 1.515, C9 1.498, H21 1.092, H22 1.091
C9: C8 1.498, C10 1.340, H23 1.084
C10: C9 1.340, C11 1.470, H24 1.084
C11: C10 1.470, C12 1.396, C16 1.397
C12: C11 1.396, C13 1.390, H25 1.081
C13: C12 1.390, N14 1.334, H26 1.083
N14: C13 1.334, C15 1.336
C15: N14 1.336, C16 1.387, H27 1.082
C16: C11 1.397, C15 1.387, H28 1.081
C17: C7 1.397, C18 1.385, H29 1.082
C18: C4 1.387, C17 1.385, H30 1.078

Double bonds: O1=N2, C9=C10
Aromatic bonds: C4:C5, C4:C18, C5:C6, C6:C7, C7:C17, C11:C12, C11:C16, C12:C13, C13:N14, N14:C15, C15:C16, C17:C18

SMILES: O=[N+]([O-])c1ccc(C/C=C\c2ccncc2)cc1


17
C5H8BrNO2
N -2.959 0.979 -0.543
C -1.623 1.028 -0.777
O -1.085 1.965 -1.330
C -0.837 -0.199 -0.355
C 0.463 0.194 0.310
Br 0.095 1.029 2.040
C 1.363 -0.976 0.555
C 2.805 -0.850 0.389
O 2.000 -1.470 -0.624
H -3.345 0.297 0.081
H -3.493 1.808 -0.738
H -1.416 -0.859 0.292
H -0.586 -0.748 -1.266
H 0.964 0.956 -0.281
H 0.973 -1.743 1.216
H 3.216 0.112 0.114
H 3.464 -1.524 0.919

Bonds of each atom but hydrogen, with their lengths:
N1: C2 1.357, H10 1.002, H11 1.005
C2: N1 1.357, O3 1.214, C4 1.517
O3: C2 1.214
C4: C2 1.517, C5 1.512, H12 1.091, H13 1.093
C5: C4 1.512, Br6 1.956, C7 1.496, H14 1.087
Br6: C5 1.956
C7: C5 1.496, C8 1.457, O9 1.428, H15 1.085
C8: C7 1.457, O9 1.435, H16 1.082, H17 1.081
O9: C7 1.428, C8 1.435

Double bond: C2=O3

SMILES: NC(=O)C[C@@H](Br)[C@@H]1CO1